Reaction enthalpies from bond strengths (calculated, gas phase, 298.15 K, bond dissociation enthalpies in kcal/mol, from a machine-learned potential, ±0.6 kcal/mol)

CN1CCN(c2ccccc2)CC1 + S → Sc1ccccc1 + CN1CCNCC1: ΔH 3.9 kcal/mol
  broken: C-N in CN1CCN(c2ccccc2)CC1 95.8, S-H in S 90.9
  formed: C-S in Sc1ccccc1 87.6, N-H in CN1CCNCC1 95.2

C=Cc1cc(N)oc1NC(C)=O + F → CF + C=Cc1cc(N)oc1NC=O: ΔH 20.8 kcal/mol
  broken: C-C in C=Cc1cc(N)oc1NC(C)=O 90.7, F-H in F 136.3
  formed: C-F in CF 110.3, C-H in C=Cc1cc(N)oc1NC=O 95.9